Relaxed molecules: computed positions (Å); atoms in the order of the SMILES, hydrogens last

CCCN(C=O)CSC:

Bonds of each atom but hydrogen, with their lengths:
C1: C2 1.52, H10 1.08, H11 1.09, H12 1.09
C2: C1 1.52, C3 1.52, H13 1.09, H14 1.10
C3: C2 1.52, N4 1.45, H15 1.09, H16 1.09
N4: C3 1.45, C5 1.36, C7 1.45
C5: N4 1.36, O6 1.21, H17 1.10
O6: C5 1.21
C7: N4 1.45, S8 1.81, H18 1.08, H19 1.09
S8: C7 1.81, C9 1.79
C9: S8 1.79, H20 1.09, H21 1.09, H22 1.08

Angles: C1–C2–C3 113°, C2–C3–N4 113°, C3–N4–C5 122°, C3–N4–C7 119°, C5–N4–C7 119°, N4–C5–O6 126°, N4–C7–S8 114°, C7–S8–C9 99°

atom x y z
C1 -0.57 0.42 2.78
C2 -0.21 -0.84 2.01
C3 0.68 -0.57 0.81
N4 0.06 0.29 -0.18
C5 0.48 1.57 -0.39
O6 0.04 2.33 -1.22
C7 -0.99 -0.24 -1.02
S8 -0.41 -1.46 -2.22
C9 0.60 -0.39 -3.24
H10 -1.19 0.19 3.64
H11 0.33 0.92 3.14
H12 -1.12 1.12 2.15
H13 0.32 -1.54 2.66
H14 -1.12 -1.36 1.69
H15 0.96 -1.50 0.32
H16 1.60 -0.07 1.13
H17 1.30 1.85 0.29
H18 -1.45 0.59 -1.54
H19 -1.74 -0.75 -0.41
H20 1.42 0.04 -2.66
H21 0.01 0.41 -3.68
H22 1.02 -1.00 -4.03

O=C(O)C[C@@H]1COC(=O)[C@@H]1Cc1ccccc1:

Bonds of each atom but hydrogen, with their lengths:
O1: C2 1.20
C2: O1 1.20, O3 1.35, C4 1.51
O3: C2 1.35, H18 0.96
C4: C2 1.51, C5 1.52, H19 1.10, H20 1.09
C5: C4 1.52, C6 1.53, C10 1.53, H21 1.08
C6: C5 1.53, O7 1.44, H22 1.09, H23 1.08
O7: C6 1.44, C8 1.36
C8: O7 1.36, O9 1.20, C10 1.51
O9: C8 1.20
C10: C5 1.53, C8 1.51, C11 1.53, H24 1.10
C11: C10 1.53, C12 1.50, H25 1.09, H26 1.09
C12: C11 1.50, C13 1.39, C17 1.40
C13: C12 1.39, C14 1.38, H27 1.09
C14: C13 1.38, C15 1.39, H28 1.08
C15: C14 1.39, C16 1.39, H29 1.08
C16: C15 1.39, C17 1.39, H30 1.08
C17: C12 1.40, C16 1.39, H31 1.09

Angles: O1–C2–O3 123°, O1–C2–C4 126°, O3–C2–C4 111°, C2–C4–C5 112°, C4–C5–C6 112°, C4–C5–C10 113°, C6–C5–C10 100°, C5–C6–O7 105°, C6–O7–C8 110°, O7–C8–O9 122°, O7–C8–C10 109°, O9–C8–C10 129°, C5–C10–C8 103°, C5–C10–C11 119°, C8–C10–C11 112°, C10–C11–C12 113°, C11–C12–C13 121°, C11–C12–C17 121°, C13–C12–C17 118°, C12–C13–C14 121°, C13–C14–C15 120°, C14–C15–C16 120°, C15–C16–C17 120°, C12–C17–C16 121°

atom x y z
O1 -1.63 -0.39 -3.19
C2 -1.54 -1.22 -2.33
O3 -2.41 -2.25 -2.22
C4 -0.49 -1.27 -1.25
C5 0.52 -0.15 -1.40
C6 1.42 -0.36 -2.62
O7 2.48 -1.23 -2.17
C8 2.61 -1.13 -0.82
O9 3.43 -1.76 -0.21
C10 1.58 -0.16 -0.29
C11 1.15 -0.49 1.14
C12 0.13 0.47 1.68
C13 -1.10 0.02 2.16
C14 -2.04 0.90 2.67
C15 -1.77 2.26 2.70
C16 -0.55 2.73 2.23
C17 0.39 1.84 1.73
H18 -3.05 -2.14 -2.93
H19 -0.02 -2.26 -1.28
H20 -1.02 -1.21 -0.30
H21 0.00 0.80 -1.46
H22 1.86 0.58 -2.96
H23 0.93 -0.85 -3.45
H24 2.07 0.82 -0.29
H25 2.05 -0.50 1.76
H26 0.76 -1.51 1.18
H27 -1.31 -1.05 2.15
H28 -2.99 0.53 3.04
H29 -2.50 2.96 3.09
H30 -0.33 3.79 2.26
H31 1.35 2.22 1.38

C=C(/C=C/C(C)C)OC(C)=O:

Bonds of each atom but hydrogen, with their lengths:
C1: C2 1.33, H12 1.07, H13 1.08
C2: C1 1.33, C3 1.45, O8 1.39
C3: C2 1.45, C4 1.34, H14 1.09
C4: C3 1.34, C5 1.50, H15 1.08
C5: C4 1.50, C6 1.53, C7 1.53, H16 1.09
C6: C5 1.53, H17 1.09, H18 1.09, H19 1.09
C7: C5 1.53, H20 1.09, H21 1.08, H22 1.09
O8: C2 1.39, C9 1.36
C9: O8 1.36, C10 1.50, O11 1.20
C10: C9 1.50, H23 1.08, H24 1.10, H25 1.08
O11: C9 1.20

Angles: C1–C2–C3 124°, C1–C2–O8 124°, C3–C2–O8 113°, C2–C3–C4 125°, C3–C4–C5 124°, C4–C5–C6 110°, C4–C5–C7 110°, C6–C5–C7 110°, C2–O8–C9 121°, O8–C9–C10 109°, O8–C9–O11 126°, C10–C9–O11 125°

C3=C4 E: C2 and C5 on opposite sides

atom x y z
C1 -0.52 3.05 0.74
C2 -0.40 1.73 0.60
C3 -0.05 1.08 -0.65
C4 0.09 -0.24 -0.82
C5 0.45 -0.89 -2.12
C6 1.77 -1.66 -1.98
C7 -0.67 -1.83 -2.57
O8 -0.67 0.82 1.62
C9 -0.28 1.06 2.90
C10 -0.67 -0.11 3.76
O11 0.30 2.04 3.28
H12 -0.78 3.52 1.67
H13 -0.33 3.68 -0.12
H14 0.11 1.75 -1.49
H15 -0.08 -0.90 0.02
H16 0.57 -0.11 -2.87
H17 2.03 -2.15 -2.92
H18 1.68 -2.43 -1.21
H19 2.58 -0.99 -1.70
H20 -0.41 -2.32 -3.51
H21 -1.60 -1.30 -2.71
H22 -0.83 -2.61 -1.82
H23 -0.42 0.10 4.79
H24 -0.13 -1.00 3.42
H25 -1.73 -0.31 3.66